# Calculated conformers (isolated molecules, atoms numbered as in the SMILES, hydrogens last, ±0.1 kcal/mol)

## C[SiH2]OC(C)=O

conformer: shape, relative energy (kcal/mol)
1: C1-Si2-O3-C4 -66°; Si2-O3-C4-C5 -177°, 0.00
2: C1-Si2-O3-C4 -180°; Si2-O3-C4-C5 180°, 0.35
3: C1-Si2-O3-C4 -179°; Si2-O3-C4-C5 -1°, 5.48
4: C1-Si2-O3-C4 75°; Si2-O3-C4-C5 8°, 6.25

## C[SiH2]OC(F)(F)F

1: C1-Si2-O3-C4 -81°; Si2-O3-C4-F5 167°, 0.00
2: C1-Si2-O3-C4 -180°; Si2-O3-C4-F5 60°, 0.05

## C[SiH2]c1cccs1

1: C1-Si2-C3-C4 119°, 0.00
2: C1-Si2-C3-C4 0°, 0.21